Bond dissociation enthalpy by substituent, computed (isolated molecules, 298.15 K, machine-learned potential, ±0.4 kcal/mol):

substituent,molecule,product,bond dissociation enthalpy (kcal/mol)
methylthio,CSc1ccco1 (2-methylthiofuran),CSc1cc[c]o1 + [H],119.1
cyclopropyl,c1coc(C2CC2)c1 (2-cyclopropylfuran),[c]1ccc(C2CC2)o1 + [H],119.4
mercapto,Sc1ccco1 (2-mercaptofuran),Sc1cc[c]o1 + [H],119.4
formyl,O=Cc1ccco1 (2-formylfuran),O=Cc1cc[c]o1 + [H],119.8
ethynyl,C#Cc1ccco1 (2-ethynylfuran),C#Cc1cc[c]o1 + [H],119.8
dimethylamino,CN(C)c1ccco1 (2-dimethylaminofuran),CN(C)c1cc[c]o1 + [H],120.1
chloro,Clc1ccco1 (2-chlorofuran),Clc1cc[c]o1 + [H],120.5
fluoro,Fc1ccco1 (2-fluorofuran),Fc1cc[c]o1 + [H],121.1